**Electron affinities of radicals (calculated, gas phase, 298.15 K, ±0.6 kcal/mol)**

| radical | anion | electron affinity (kcal/mol) |
| --- | --- | --- |
| C=C[CH]C(=O)C=CC(O)CC(C)=O | C=C[CH-]C(=O)C=CC(O)CC(C)=O | 50.7 |
| C=CCC(=O)C=CC([O])CC(C)=O | C=CCC(=O)C=CC([O-])CC(C)=O | 69.0 |
| C=CCC(=O)C=CC(O)[CH]C(C)=O | C=CCC(=O)C=CC(O)[CH-]C(C)=O | 62.6 |
| [CH2]C(=O)CC(O)C=CC(=O)CC=C | C=CCC(=O)C=CC(O)CC([CH2-])=O | 60.9 |